Electron affinities of radicals, calculated (gas phase, 298.15 K, ±0.5 kcal/mol)

| radical | anion | electron affinity (kcal/mol) |
| --- | --- | --- |
| COC(=O)[C]1CSCS1 | COC(=O)[C-]1CSCS1 | 43.1 |